Relaxed molecules, calculated positions (nm). Atoms in no particular order

atom  x (nm)   y (nm)   z (nm)
C1    -0.1072  -0.0090  -0.0687
H2    -0.0214  -0.1318  0.2412
H3    -0.1677  -0.0931  -0.1020
H4    0.2149   -0.2977  0.1070
H5    0.2610   -0.1655  -0.0027
C6    0.0503   -0.1787  0.0377
H7    0.0485   0.0386   0.0768
O8    -0.0887  0.3612   -0.1591
H9    0.0835   0.3409   -0.0006
C10   -0.0539  -0.1474  0.1395
F11   0.2226   -0.1142  0.1872
H12   -0.1614  0.3505   -0.2202
H13   0.0212   -0.2439  -0.0438
H14   -0.1516  -0.1920  0.1278
C15   -0.0127  -0.0416  0.0389
O16   0.0500   0.2512   -0.0076
C17   0.1938   -0.1948  0.0780
H18   -0.2023  0.1124   -0.2049
B19   -0.0529  0.2443   -0.0969
C20   -0.1260  0.1105   -0.1275

Bonds of each atom but hydrogen, with their lengths:
C1: H3 0.1088, C15 0.1469, C20 0.1345
C6: C10 0.1490, H13 0.1084, C15 0.1509, C17 0.1499
O8: H12 0.0956, B19 0.1372
C10: H2 0.1079, C6 0.1490, H14 0.1080, C15 0.1517
F11: C17 0.1387
C15: C1 0.1469, C6 0.1509, H7 0.1078, C10 0.1517
O16: H9 0.0960, B19 0.1364
C17: H4 0.1090, H5 0.1090, C6 0.1499, F11 0.1387
B19: O8 0.1372, O16 0.1364, C20 0.1555
C20: C1 0.1345, H18 0.1087, B19 0.1555

Double bond: C1=C20

SMILES: OB(O)/C=C\[C@H]1C[C@@H]1CF

Atoms in the order of the SMILES: O8, B19, O16, C20, C1, C15, C10, C6, C17, F11

atom  x (nm)   y (nm)   z (nm)
H1    -0.0270  -0.1442  0.2583
N2    0.1462   0.1361   -0.0047
C3    0.0682   0.0548   0.0885
H4    -0.0530  0.2256   0.0193
H5    -0.2484  0.0075   -0.2240
C6    -0.0574  0.0761   -0.1371
H7    -0.0006  -0.0058  -0.1792
H8    -0.1274  -0.1411  0.1143
H9    0.0579   0.0918   0.1901
C10   -0.0004  0.1371   -0.0148
C11   0.1750   -0.1528  0.0086
C12   0.0783   -0.0934  0.0784
H13   0.1803   -0.2606  0.0019
H14   0.2493   -0.0939  -0.0432
H15   0.1789   0.2204   0.0408
H16   -0.2650  0.1351   -0.0929
C17   -0.2010  0.0837   -0.1636
C18   -0.0285  -0.1686  0.1519
H19   -0.0158  -0.2760  0.1409
O20   -0.1093  0.1682   -0.2336

Bonds of each atom but hydrogen, with their lengths:
N2: C3 0.1462, C10 0.1470, H15 0.1012
C3: N2 0.1462, H9 0.1086, C10 0.1488, C12 0.1489
C6: H7 0.1082, C10 0.1481, C17 0.1462, O20 0.1431
C10: N2 0.1470, C3 0.1488, H4 0.1085, C6 0.1481
C11: C12 0.1332, H13 0.1081, H14 0.1080
C12: C3 0.1489, C11 0.1332, C18 0.1499
C17: H5 0.1082, C6 0.1462, H16 0.1083, O20 0.1430
C18: H1 0.1092, H8 0.1093, C12 0.1499, H19 0.1087
O20: C6 0.1431, C17 0.1430

Double bond: C11=C12

SMILES: C=C(C)[C@H]1N[C@H]1[C@H]1CO1

Atoms in the order of the SMILES: C11, C12, C18, C3, N2, C10, C6, C17, O20